Calculated geometry and vibrations (gas phase, Å, at the energy minimum)

**O=S(=O)(Nc1ccccc1)[C@@H]1C[C@H]2CC[C@@H]3CSC[C@]32[C@@H](O)S1, C16H21NO3S3**

Harmonic vibrations (cm^-1): 20, 31, 38, 52, 81, 122, 130, 170, 181, 197, 201, 213, 261, 273, 291, 305, 312, 322, 328, 364, 387, 411, 416, 444, 456, 482, 495, 505, 521, 526, 540, 574, 581, 597, 623, 626, 670, 684, 698, 706, 713, 730, 761, 765, 768, 844, 850, 895, 898, 911, 928, 932, 934, 943, 982, 987, 994, 1006, 1008, 1019, 1035, 1050, 1061, 1102, 1103, 1114, 1120, 1136, 1152, 1161, 1170, 1174, 1186, 1198, 1201, 1208, 1224, 1234, 1250, 1255, 1260, 1274, 1278, 1302, 1310, 1324, 1338, 1342, 1348, 1374, 1385, 1426, 1435, 1453, 1459, 1476, 1496, 1499, 1502, 1505, 1508, 1513, 1532, 1641, 1650, 2977, 3035, 3044, 3051, 3056, 3067, 3070, 3083, 3095, 3104, 3108, 3117, 3132, 3147, 3177, 3189, 3199, 3210, 3227, 3553, 3622
Zero-point energy: 943 kJ/mol
Entropy at 298.15 K (vibrations below 60 cm^-1 counted as 60): 606.6 J/(mol K)
Rotational constants (GHz): 0.460, 0.128, 0.113

44
O=S(=O)(Nc1ccccc1)[C@@H]1C[C@H]2CC[C@@H]3CSC[C@]32[C@@H](O)S1
O 2.5340 2.0788 -0.3535
S 2.0267 0.9867 0.4135
O 1.6401 1.1640 1.7775
N 3.1608 -0.2028 0.4294
C 3.6838 -0.7146 -0.7944
C 4.4135 0.1125 -1.6447
C 4.9343 -0.4112 -2.8215
C 4.7521 -1.7525 -3.1432
C 4.0340 -2.5749 -2.2830
C 3.4887 -2.0566 -1.1139
C 0.6420 0.2977 -0.5238
C -0.4588 1.3610 -0.6800
C -1.3167 1.3307 0.5679
C -2.1736 2.5110 1.0383
C -3.0014 1.8459 2.1626
C -3.4595 0.6188 1.3883
C -4.3155 -0.5586 1.7898
S -4.3072 -1.5223 0.2085
C -2.8664 -0.6139 -0.5323
C -2.2107 0.0636 0.6724
C -1.2877 -0.9409 1.3833
O -1.7633 -2.1992 1.7291
S 0.1321 -1.2935 0.1961
H 2.8752 -0.9214 1.0827
H 4.5636 1.1473 -1.3789
H 5.4995 0.2311 -3.4816
H 5.1707 -2.1539 -4.0546
H 3.8872 -3.6181 -2.5233
H 2.9099 -2.6871 -0.4513
H 1.0869 0.0484 -1.4894
H -1.0399 1.1456 -1.5782
H 0.0217 2.3305 -0.8225
H -0.6052 1.2319 1.3902
H -1.5517 3.3366 1.3808
H -2.8453 2.8875 0.2632
H -3.8275 2.4632 2.5102
H -2.3624 1.6027 3.0138
H -4.0263 1.0702 0.5641
H -5.3448 -0.2892 2.0124
H -3.8974 -1.1620 2.5912
H -2.2336 -1.3410 -1.0354
H -3.2338 0.1107 -1.2568
H -0.8614 -0.5067 2.2845
H -2.4668 -2.4562 1.1126

**CC(C)N1C[C@@H](C)CC1=O, C8H15NO**

Harmonic vibrations (cm^-1): 13, 79, 126, 168, 178, 236, 241, 259, 278, 314, 414, 427, 439, 523, 560, 599, 647, 777, 870, 892, 908, 934, 953, 959, 977, 1042, 1088, 1092, 1129, 1163, 1183, 1196, 1214, 1254, 1276, 1295, 1298, 1359, 1373, 1384, 1402, 1405, 1419, 1421, 1463, 1476, 1493, 1499, 1505, 1507, 1509, 1516, 1537, 1761, 2990, 3032, 3035, 3038, 3039, 3049, 3082, 3085, 3106, 3109, 3116, 3118, 3125, 3128, 3132
Zero-point energy: 587 kJ/mol
Entropy at 298.15 K (vibrations below 60 cm^-1 counted as 60): 424.1 J/(mol K)
Rotational constants (GHz): 1.978, 0.967, 0.773

25
CC(C)N1C[C@@H](C)CC1=O
C 1.9718 1.7402 0.1541
C 0.5303 1.6875 0.6443
C -0.3441 2.7144 -0.0594
N -0.0224 0.3503 0.5064
C -0.2186 -0.3168 -0.7666
C -1.0126 -1.5716 -0.3856
C -0.8410 -2.7161 -1.3651
C -0.5286 -1.8574 1.0342
C -0.1114 -0.5002 1.5702
O 0.1242 -0.2138 2.7289
H 2.5843 1.0158 0.6885
H 2.3892 2.7327 0.3195
H 2.0305 1.5269 -0.9142
H 0.5147 1.8767 1.7173
H -1.3754 2.6410 0.2816
H -0.3253 2.5792 -1.1416
H 0.0193 3.7187 0.1536
H 0.7388 -0.5889 -1.2273
H -0.7615 0.3183 -1.4661
H -2.0663 -1.2889 -0.3353
H -1.4269 -3.5824 -1.0607
H 0.2053 -3.0197 -1.4196
H -1.1619 -2.4304 -2.3671
H -1.2700 -2.3180 1.6816
H 0.3576 -2.4975 1.0285

**CP(C)c1cccnc1C=O, C8H10NOP**

Harmonic vibrations (cm^-1): 61, 93, 154, 174, 181, 196, 238, 260, 294, 302, 336, 373, 447, 499, 530, 649, 686, 706, 722, 758, 810, 834, 862, 889, 921, 967, 968, 1003, 1025, 1063, 1104, 1160, 1214, 1269, 1306, 1312, 1328, 1392, 1439, 1467, 1472, 1477, 1484, 1490, 1596, 1611, 1754, 2989, 3024, 3036, 3111, 3117, 3124, 3164, 3181, 3200, 3217
Zero-point energy: 431 kJ/mol
Entropy at 298.15 K (vibrations below 60 cm^-1 counted as 60): 431.4 J/(mol K)
Rotational constants (GHz): 1.392, 0.897, 0.593

21
CP(C)c1cccnc1C=O
C -1.0630 1.7026 -1.4292
P 0.1612 1.6492 -0.0581
C 1.6822 1.6898 -1.0924
C 0.1055 -0.1357 0.3861
C 1.1360 -1.0211 0.0540
C 1.0904 -2.3420 0.4748
C 0.0128 -2.7662 1.2415
N -0.9738 -1.9500 1.5993
C -0.9239 -0.6787 1.1798
C -2.0742 0.1199 1.6716
O -2.3182 1.2528 1.3229
H -2.0672 1.5995 -1.0302
H -0.9823 2.6766 -1.9120
H -0.8718 0.9244 -2.1681
H 2.5710 1.5395 -0.4812
H 1.7422 2.6934 -1.5139
H 1.6756 0.9724 -1.9143
H 1.9770 -0.6864 -0.5343
H 1.8794 -3.0334 0.2158
H -0.0585 -3.7882 1.5890
H -2.7004 -0.4187 2.3988

**N#Cc1ccc([SiH2]CO)cc1, C8H9NOSi**

Harmonic vibrations (cm^-1): 22, 63, 81, 127, 138, 204, 218, 257, 290, 340, 395, 425, 543, 554, 567, 569, 651, 668, 695, 753, 789, 812, 846, 867, 905, 953, 983, 1000, 1043, 1046, 1126, 1132, 1196, 1205, 1228, 1237, 1288, 1342, 1387, 1421, 1488, 1535, 1588, 1647, 2244, 2256, 2280, 3001, 3046, 3177, 3190, 3207, 3208, 3845
Zero-point energy: 389 kJ/mol
Entropy at 298.15 K (vibrations below 60 cm^-1 counted as 60): 443.7 J/(mol K)
Rotational constants (GHz): 2.618, 0.446, 0.396

20
N#Cc1ccc([SiH2]CO)cc1
N 3.9148 2.7399 2.0680
C 3.0052 2.2258 1.5682
C 1.8780 1.5902 0.9483
C 1.1450 0.6330 1.6530
C 0.0545 0.0237 1.0504
C -0.3258 0.3538 -0.2585
Si -1.8023 -0.4591 -1.0615
C -1.6556 -2.3330 -0.9974
O -1.6253 -2.7185 0.3807
C 0.4270 1.3120 -0.9470
C 1.5206 1.9308 -0.3558
H 1.4344 0.3750 2.6614
H -0.5026 -0.7240 1.5982
H -1.8536 -0.0329 -2.4759
H -3.0452 -0.0584 -0.3743
H -0.7475 -2.6541 -1.5172
H -2.5084 -2.7835 -1.5153
H -1.5679 -3.6739 0.4278
H 0.1594 1.5819 -1.9603
H 2.0955 2.6712 -0.8928

**N[C@@H](Cc1cccs1)c1ccc(Cl)cc1, C12H12ClNS**

Harmonic vibrations (cm^-1): 27, 33, 43, 57, 98, 158, 184, 261, 266, 304, 319, 349, 380, 416, 444, 497, 529, 538, 579, 607, 642, 673, 708, 714, 742, 764, 818, 842, 848, 852, 866, 873, 914, 924, 966, 992, 1008, 1034, 1060, 1094, 1106, 1116, 1121, 1154, 1190, 1203, 1223, 1258, 1292, 1302, 1313, 1335, 1375, 1397, 1403, 1443, 1474, 1484, 1529, 1579, 1622, 1644, 1654, 2970, 3047, 3101, 3173, 3199, 3208, 3211, 3213, 3225, 3256, 3496, 3585
Zero-point energy: 558 kJ/mol
Entropy at 298.15 K (vibrations below 60 cm^-1 counted as 60): 495.9 J/(mol K)
Rotational constants (GHz): 1.786, 0.170, 0.163

27
N[C@@H](Cc1cccs1)c1ccc(Cl)cc1
N -0.7390 1.5638 -0.1339
C -0.1343 0.3646 0.4336
C -0.5229 -0.8376 -0.4419
C -2.0002 -1.0629 -0.4837
C -2.8829 -0.7150 -1.4695
C -4.2343 -1.0242 -1.1469
C -4.3554 -1.6004 0.0839
S -2.8319 -1.7702 0.8488
C 1.3674 0.5014 0.4826
C 2.0638 1.1510 -0.5358
C 3.4509 1.2276 -0.5115
C 4.1446 0.6474 0.5423
Cl 5.8739 0.7434 0.5807
C 3.4748 -0.0041 1.5678
C 2.0870 -0.0702 1.5294
H -1.7428 1.4440 -0.1943
H -0.5635 2.3612 0.4633
H -0.4837 0.1543 1.4531
H -0.0077 -1.7229 -0.0669
H -0.1660 -0.6483 -1.4555
H -2.5671 -0.2549 -2.3942
H -5.0726 -0.8315 -1.7980
H -5.2506 -1.9395 0.5761
H 1.5094 1.6063 -1.3439
H 3.9933 1.7318 -1.2976
H 4.0316 -0.4442 2.3817
H 1.5581 -0.5711 2.3305

**O=C(Nc1cnccn1)c1ccccc1, C11H9N3O**

Harmonic vibrations (cm^-1): 34, 42, 67, 95, 166, 202, 247, 291, 358, 410, 416, 424, 488, 536, 608, 619, 627, 640, 701, 707, 720, 772, 808, 861, 863, 873, 908, 949, 962, 984, 996, 1014, 1018, 1027, 1048, 1077, 1102, 1134, 1176, 1184, 1202, 1210, 1272, 1298, 1330, 1332, 1355, 1450, 1478, 1488, 1530, 1558, 1591, 1628, 1631, 1652, 1748, 3178, 3184, 3189, 3199, 3202, 3208, 3214, 3248, 3619
Zero-point energy: 485 kJ/mol
Entropy at 298.15 K (vibrations below 60 cm^-1 counted as 60): 453.5 J/(mol K)
Rotational constants (GHz): 2.101, 0.279, 0.250

24
O=C(Nc1cnccn1)c1ccccc1
O 0.4712 1.5609 1.1339
C -0.0292 0.6788 0.4634
N 0.6895 -0.3603 -0.0729
C 2.0571 -0.6054 0.0371
C 2.9237 0.0897 0.8954
N 4.2149 -0.2208 0.9514
C 4.6430 -1.2073 0.1602
C 3.7786 -1.8874 -0.6822
N 2.4806 -1.5926 -0.7471
C -1.4899 0.6547 0.1471
C -2.1692 1.8717 0.1796
C -3.5267 1.9191 -0.1044
C -4.2174 0.7493 -0.4069
C -3.5481 -0.4688 -0.4217
C -2.1860 -0.5174 -0.1482
H 0.2339 -0.9670 -0.7345
H 2.5604 0.8879 1.5205
H 5.6933 -1.4578 0.2044
H 4.1290 -2.6869 -1.3205
H -1.6157 2.7657 0.4279
H -4.0470 2.8659 -0.0880
H -5.2755 0.7858 -0.6233
H -4.0848 -1.3812 -0.6383
H -1.6858 -1.4766 -0.1329